Calculated conformers (isolated molecules, atoms numbered as in the SMILES, hydrogens last, ±0.4 kJ/mol):

CO[C@@H]1CCC[C@H]1[N+](=O)[O-]

| conformer | shape | ΔE (kJ/mol) |
| --- | --- | --- |
| 1 | C1-O2-C3-C4 -168°; C6-C7-N8-O9 49° | 0.00 |
| 2 | C1-O2-C3-C4 -168°; C6-C7-N8-O9 55° | 0.58 |
| 3 | C1-O2-C3-C4 50°; C6-C7-N8-O9 -128° | 14.42 |

COO[C@@H]1CCC[C@@H]1C

| conformer | shape | ΔE (kJ/mol) |
| --- | --- | --- |
| 1 | C1-O2-O3-C4 135°; O2-O3-C4-C5 -70° | 0.00 |
| 2 | C1-O2-O3-C4 -119°; O2-O3-C4-C5 -68° | 0.12 |
| 3 | C1-O2-O3-C4 124°; O2-O3-C4-C5 -178° | 2.21 |
| 4 | C1-O2-O3-C4 -142°; O2-O3-C4-C5 59° | 2.85 |
| 5 | C1-O2-O3-C4 -159°; O2-O3-C4-C5 -164° | 3.28 |

COO[C@@H]1CCC[C@H]1C

| conformer | shape | ΔE (kJ/mol) |
| --- | --- | --- |
| 1 | C1-O2-O3-C4 143°; O2-O3-C4-C5 -72° | 0.00 |
| 2 | C1-O2-O3-C4 -158°; O2-O3-C4-C5 -179° | 0.79 |
| 3 | C1-O2-O3-C4 -123°; O2-O3-C4-C5 -67° | 3.58 |
| 4 | C1-O2-O3-C4 129°; O2-O3-C4-C5 58° | 4.00 |
| 5 | C1-O2-O3-C4 -138°; O2-O3-C4-C5 61° | 4.09 |

COO[C@@H]1CCC[C@@H]1C#N

| conformer | shape | ΔE (kJ/mol) |
| --- | --- | --- |
| 1 | C1-O2-O3-C4 -153°; O2-O3-C4-C5 -179° | 0.00 |
| 2 | C1-O2-O3-C4 -143°; O2-O3-C4-C5 -167° | 2.94 |
| 3 | C1-O2-O3-C4 151°; O2-O3-C4-C5 62° | 4.44 |
| 4 | C1-O2-O3-C4 -127°; O2-O3-C4-C5 -71° | 4.87 |

COO[C@@H]1CCC[C@H]1C#N

| conformer | shape | ΔE (kJ/mol) |
| --- | --- | --- |
| 1 | C1-O2-O3-C4 120°; O2-O3-C4-C5 -180° | 0.00 |
| 2 | C1-O2-O3-C4 175°; O2-O3-C4-C5 -177° | 0.68 |
| 3 | C1-O2-O3-C4 -109°; O2-O3-C4-C5 -71° | 4.18 |
| 4 | C1-O2-O3-C4 150°; O2-O3-C4-C5 55° | 5.63 |
| 5 | C1-O2-O3-C4 -142°; O2-O3-C4-C5 64° | 6.62 |

COO[C@@H]1CCC[C@H]1N(C)C

| conformer | shape | ΔE (kJ/mol) |
| --- | --- | --- |
| 1 | C1-O2-O3-C4 148°; O2-O3-C4-C5 -72°; C7-C8-N9-C10 -176° | 0.00 |
| 2 | C1-O2-O3-C4 -146°; O2-O3-C4-C5 -178°; C7-C8-N9-C10 -54° | 2.15 |
| 3 | C1-O2-O3-C4 140°; O2-O3-C4-C5 55°; C7-C8-N9-C10 -176° | 3.06 |
| 4 | C1-O2-O3-C4 -143°; O2-O3-C4-C5 58°; C7-C8-N9-C10 -176° | 3.72 |
| 5 | C1-O2-O3-C4 126°; O2-O3-C4-C5 -177°; C7-C8-N9-C10 -45° | 5.31 |